# Calculated conformers (isolated molecules, atoms numbered as in the SMILES, hydrogens last, from a machine-learned potential, ±0.1 kcal/mol)

## O=C(O)[C@H]1CCC[C@H]2OCCC[C@@H]21

| conformer | shape | ΔE (kcal/mol) |
| --- | --- | --- |
| 1 | O1-C2-O3-H14 1°; O1-C2-C4-C5 -85°; C2 on C4 equatorial; O9 on C8 equatorial; C12 on C13 equatorial; C7 on C8 equatorial; C4 on C13 equatorial | 0.00 |
| 2 | O1-C2-O3-H14 -1°; O1-C2-C4-C5 112°; C2 on C4 equatorial; O9 on C8 equatorial; C12 on C13 equatorial; C7 on C8 equatorial; C4 on C13 equatorial | 0.38 |
| 3 | O1-C2-O3-H14 -179°; O1-C2-C4-C5 -94°; C2 on C4 equatorial; O9 on C8 equatorial; C12 on C13 equatorial; C7 on C8 equatorial; C4 on C13 equatorial | 4.99 |
| 4 | O1-C2-O3-H14 1°; O1-C2-C4-C5 -99° | 5.90 |
| 5 | O1-C2-O3-H14 0°; O1-C2-C4-C5 135° | 6.64 |

## CSCC(=O)OCC(=O)O

| conformer | shape | ΔE (kcal/mol) |
| --- | --- | --- |
| 1 | C1-S2-C3-C4 70°; S2-C3-C4-O5 -86°; C3-C4-O6-C7 180°; C4-O6-C7-C8 -74°; O6-C7-C8-O9 -4° | 0.00 |
| 2 | C1-S2-C3-C4 -65°; S2-C3-C4-O5 -6°; C3-C4-O6-C7 -174°; C4-O6-C7-C8 73°; O6-C7-C8-O9 3° | 0.77 |
| 3 | C1-S2-C3-C4 82°; S2-C3-C4-O5 100°; C3-C4-O6-C7 -179°; C4-O6-C7-C8 74°; O6-C7-C8-O9 6° | 0.85 |
| 4 | C1-S2-C3-C4 63°; S2-C3-C4-O5 -94°; C3-C4-O6-C7 -176°; C4-O6-C7-C8 70°; O6-C7-C8-O9 -170° | 1.02 |
| 5 | C1-S2-C3-C4 -65°; S2-C3-C4-O5 -4°; C3-C4-O6-C7 175°; C4-O6-C7-C8 -73°; O6-C7-C8-O9 -6° | 1.22 |

## Nc1ccc(/C=C/[C@H](O)Cl)cc1

| conformer | shape | ΔE (kcal/mol) |
| --- | --- | --- |
| 1 | H13-N1-C2-C3 158°; C4-C5-C6-C7 -13°; C6-C7-C8-O9 -10°; C7-C8-O9-H20 -54° | 0.00 |
| 2 | H13-N1-C2-C3 157°; C4-C5-C6-C7 3°; C6-C7-C8-O9 -130°; C7-C8-O9-H20 -176° | 0.12 |
| 3 | H13-N1-C2-C3 26°; C4-C5-C6-C7 -167°; C6-C7-C8-O9 -116°; C7-C8-O9-H20 -51° | 0.58 |
| 4 | H13-N1-C2-C3 -158°; C4-C5-C6-C7 -3°; C6-C7-C8-O9 6°; C7-C8-O9-H20 75° | 4.03 |

## COCC(=O)COC

| conformer | shape | ΔE (kcal/mol) |
| --- | --- | --- |
| 1 | C1-O2-C3-C4 178°; O2-C3-C4-O5 177°; C3-C4-C6-O7 -177°; C4-C6-O7-C8 -76° | 0.00 |
| 2 | C1-O2-C3-C4 77°; O2-C3-C4-O5 -151°; C3-C4-C6-O7 173°; C4-C6-O7-C8 76° | 0.89 |
| 3 | C1-O2-C3-C4 -172°; O2-C3-C4-O5 -134°; C3-C4-C6-O7 46°; C4-C6-O7-C8 -172° | 0.97 |
| 4 | C1-O2-C3-C4 -180°; O2-C3-C4-O5 -176°; C3-C4-C6-O7 178°; C4-C6-O7-C8 -179° | 1.23 |
| 5 | C1-O2-C3-C4 76°; O2-C3-C4-O5 -7°; C3-C4-C6-O7 173°; C4-C6-O7-C8 76° | 1.68 |